Bond lengths and angles of O[C@H]1C[C@@H]2NC[C@H]2O1 (computed, isolated molecules, atoms numbered as in the SMILES, hydrogens last)

bond: length (Å)
O1-C2: 1.396
C2-C3: 1.567
C3-C4: 1.513
C4-N5: 1.496
N5-C6: 1.518
C6-C7: 1.545
C7-O8: 1.412
O8-C2: 1.454
C7-C4: 1.483

angle: value (degrees)
O1-C2-C3: 107.6
O1-C2-O8: 109.4
C3-C2-O8: 109.5
C2-C3-C4: 96.0
C3-C4-N5: 138.6
C3-C4-C7: 100.2
N5-C4-C7: 86.6
C4-N5-C6: 85.9
N5-C6-C7: 83.7
C6-C7-O8: 136.9
C6-C7-C4: 85.4
O8-C7-C4: 105.4
C7-O8-C2: 103.0